Calculated geometry (gas phase, Å, at the energy minimum)

32
C16H15N
H 4.6224 0.4172 -1.2255
C 2.7469 0.2621 1.5851
H 1.1294 -2.2811 -2.2992
C 2.5754 -0.2104 -1.1359
H -3.9202 3.4207 2.1113
H -4.1792 -1.2018 -0.1655
C 3.7656 0.2439 -0.5871
H -3.7254 2.1678 3.3371
H -3.1482 -2.1947 -2.4568
C -3.5882 -0.3622 -0.5383
H -4.1340 0.0358 -1.3965
C 0.1835 -0.9232 -0.9316
H -2.3094 2.8430 2.5323
C -1.0075 -2.3303 -2.4946
C -3.3446 2.5391 2.3875
C 1.5588 -0.1867 1.0272
N 5.0826 0.8802 1.3500
C -3.5158 0.6650 0.4979
H -1.0682 0.3224 0.2969
H 0.7083 -0.3667 1.6711
C -1.0464 -0.4361 -0.4741
C -2.2191 -1.8386 -2.0297
H 2.5143 -0.3697 -2.2042
C 0.1892 -1.8767 -1.9500
H 4.9884 1.3785 2.2192
C -3.4394 1.5123 1.3530
H 5.6921 1.3695 0.7158
C -2.2453 -0.8834 -1.0124
H 2.8117 0.4312 2.6525
C 3.8676 0.4854 0.7838
C 1.4478 -0.4359 -0.3428
H -0.9933 -3.0769 -3.2766

Structure: CC#CCc1cccc(-c2ccc(N)cc2)c1